Bonds broken and formed, calculated (isolated molecules, 298.15 K, bond dissociation enthalpies in kcal/mol, from a machine-learned potential, ±0.5 kcal/mol)

O=[N+]([O-])CCCBr + hydrogen chloride (Cl) → ClCCBr + nitromethane (C[N+](=O)[O-])
Broken: C-C in O=[N+]([O-])CCCBr 88.1, Cl-H in hydrogen chloride (Cl) 103.0
Formed: C-Cl in ClCCBr 82.0, C-H in nitromethane (C[N+](=O)[O-]) 101.0
ΔH = 191.1 - 183.0 = 8.1 kcal/mol

NCCOCN + hydrogen sulfide (S) → NCS + ethanolamine (NCCO)
Broken: C-O in NCCOCN 84.0, S-H in hydrogen sulfide (S) 90.9
Formed: C-S in NCS 69.1, O-H in ethanolamine (NCCO) 106.6
ΔH = 174.9 - 175.7 = -0.8 kcal/mol

B(CC1CO1)C1CO1 + hydrogen bromide (Br) → bromooxirane (BrC1CO1) + BCC1CO1
Broken: C-B in B(CC1CO1)C1CO1 108.6, Br-H in hydrogen bromide (Br) 87.2
Formed: C-Br in bromooxirane (BrC1CO1) 74.2, B-H in BCC1CO1 104.4
ΔH = 195.8 - 178.6 = 17.2 kcal/mol